Effects of one substituent (calculated, gas phase, 298.15 K, ±3 kJ/mol)

Bond dissociation enthalpy

substituent,molecule,product,bond dissociation enthalpy (kJ/mol)
acetamido,COCSCNC(C)=O,[CH2]OC + CC(=O)NC[S],308.5
hydroxymethyl,COCSCCO,[CH2]OC + OCC[S],307.4
hydroxy,COCSCO,[CH2]OC + OC[S],306.2
amino,COCSCN,[CH2]OC + NC[S],298.0
ethyl,CCCSCOC,CCC[S] + [CH2]OC,299.2
chloromethyl,COCSCCCl,[CH2]OC + [S]CCCl,302.8
dimethylamino,COCSCN(C)C,[CH2]OC + CN(C)C[S],297.3
cyano,COCSCC#N,[CH2]OC + N#CC[S],311.5
tert-butyl,COCSCC(C)(C)C,[CH2]OC + CC(C)(C)C[S],296.9
bromo,COCSCBr,[CH2]OC + [S]CBr,308.8
chloro,COCSCCl,[CH2]OC + [S]CCl,307.6
benzyl,COCSCCc1ccccc1,[CH2]OC + [S]CCc1ccccc1,302.9

Exchange of bromine for amino with N

substituent,molecule,product,reaction enthalpy (kJ/mol)
2-oxopropyl,CC(=O)CC(Br)CCc1cccs1,CC(=O)CC(N)CCc1cccs1 + Br,14.7
H,BrCCCc1cccs1,NCCCc1cccs1 + Br,26.6
difluoromethyl,FC(F)C(Br)CCc1cccs1,NC(CCc1cccs1)C(F)F + Br,10.6
4-fluorophenyl,Fc1ccc(C(Br)CCc2cccs2)cc1,NC(CCc1cccs1)c1ccc(F)cc1 + Br,18.6
phenoxy,BrC(CCc1cccs1)Oc1ccccc1,NC(CCc1cccs1)Oc1ccccc1 + Br,2.6
fluoromethyl,FCC(Br)CCc1cccs1,NC(CF)CCc1cccs1 + Br,18.9

Hydration of the carbonyl group with O

substituent,molecule,product,reaction enthalpy (kJ/mol)
phenyl,O=C(Cc1cccs1)c1ccccc1,OC(O)(Cc1cccs1)c1ccccc1,-21.6
H,O=CCc1cccs1,OC(O)Cc1cccs1,-38.7
4-aminophenyl,Nc1ccc(C(=O)Cc2cccs2)cc1,Nc1ccc(C(O)(O)Cc2cccs2)cc1,-15.1
carboxymethyl,O=C(O)CC(=O)Cc1cccs1,O=C(O)CC(O)(O)Cc1cccs1,-38.7
chloromethyl,O=C(CCl)Cc1cccs1,OC(O)(CCl)Cc1cccs1,-37.1
difluoromethyl,O=C(Cc1cccs1)C(F)F,OC(O)(Cc1cccs1)C(F)F,-51.7
dimethylphosphino,CP(C)C(=O)Cc1cccs1,CP(C)C(O)(O)Cc1cccs1,-19.6
2-hydroxyethyl,O=C(CCO)Cc1cccs1,OCCC(O)(O)Cc1cccs1,-28.9
4-methoxyphenyl,COc1ccc(C(=O)Cc2cccs2)cc1,COc1ccc(C(O)(O)Cc2cccs2)cc1,-19.1
hydroxymethyl,O=C(CO)Cc1cccs1,OCC(O)(O)Cc1cccs1,-35.2